# Enthalpies of homolysis of COCC1CC1C=CN(C)C (calculated, gas phase, 298.15 K, ±0.5 kcal/mol)

| bond | radicals formed | enthalpy of homolysis (kcal/mol) |
| --- | --- | --- |
| C-C | COCC1[CH]C1 + [CH]=CN(C)C | 110.8 |
| C-H | COCC1[CH]C1C=CN(C)C + [H] | 108.5 |
| C-H | COCC1CC1[C]=CN(C)C + [H] | 107.8 |
| C-H | COC[C]1CC1C=CN(C)C + [H] | 107.4 |
| C-H | COCC1CC1C=[C]N(C)C + [H] | 106.3 |
| C-N | [CH]=CC1CC1COC + C[N]C | 96.0 |
| C-H | [CH2]OCC1CC1C=CN(C)C + [H] | 95.9 |
| C-C | [CH2]OC + CN(C)C=CC1[CH]C1 | 95.6 |
| C-H | CO[CH]C1CC1C=CN(C)C + [H] | 94.1 |
| C-H | COCC1C[C]1C=CN(C)C + [H] | 92.8 |
| C-H | [CH2]N(C)C=CC1CC1COC + [H] | 91.0 |
| C-O | [CH3] + CN(C)C=CC1CC1C[O] | 83.8 |
| C-O | C[O] + [CH2]C1CC1C=CN(C)C | 83.1 |
| C-N | C[N]C=CC1CC1COC + [CH3] | 64.3 |